Bond strengths, computed (isolated molecules, 298.15 K, machine-learned potential, ±1.9 kJ/mol):

**CSCCCCC=O**

| bond | radicals formed | bond dissociation enthalpy (kJ/mol) |
| --- | --- | --- |
| C-S | methyl radical ([CH3]) + O=CCCCC[S] | 307.9 |
| C-S | C[S] + [CH2]CCCC=O | 307.9 |
| C-C | [CH2]SC + [CH2]CCC=O | 343.9 |
| C-C | [CH2]CCSC + [CH2]C=O | 348.7 |
| C-C | [CH2]CCCSC + formyl radical ([CH]=O) | 353.6 |
| C-C | [CH2]CSC + [CH2]CC=O | 371.2 |
| C-H | CSCCCC[C]=O + hydrogen atom ([H]) | 374.2 |
| C-H | CSCCC[CH]C=O + hydrogen atom ([H]) | 378.0 |
| C-H | CS[CH]CCCC=O + hydrogen atom ([H]) | 387.5 |
| C-H | [CH2]SCCCCC=O + hydrogen atom ([H]) | 395.3 |
| C-H | CSC[CH]CCC=O + hydrogen atom ([H]) | 406.8 |
| C-H | CSCC[CH]CC=O + hydrogen atom ([H]) | 418.7 |

**CSCCCCCl**

| bond | radicals formed | bond dissociation enthalpy (kJ/mol) |
| --- | --- | --- |
| C-S | C[S] + [CH2]CCCCl | 305.6 |
| C-S | methyl radical ([CH3]) + [S]CCCCCl | 307.2 |
| C-C | [CH2]SC + [CH2]CCCl | 344.0 |
| C-Cl | [CH2]CCCSC + chlorine atom ([Cl]) | 358.0 |
| C-C | [CH2]CSC + [CH2]CCl | 370.5 |
| C-C | [CH2]CCSC + [CH2]Cl | 372.6 |
| C-H | CS[CH]CCCCl + hydrogen atom ([H]) | 387.0 |
| C-H | [CH2]SCCCCCl + hydrogen atom ([H]) | 390.8 |
| C-H | CSCCC[CH]Cl + hydrogen atom ([H]) | 407.7 |
| C-H | CSC[CH]CCCl + hydrogen atom ([H]) | 409.2 |
| C-H | CSCC[CH]CCl + hydrogen atom ([H]) | 410.8 |

**CSCCCCN(C)C**

| bond | radicals formed | bond dissociation enthalpy (kJ/mol) |
| --- | --- | --- |
| C-S | methyl radical ([CH3]) + CN(C)CCCC[S] | 306.0 |
| C-S | C[S] + [CH2]CCCN(C)C | 307.0 |
| C-N | C[N]CCCCSC + methyl radical ([CH3]) | 326.9 |
| C-N | [CH2]CCCSC + C[N]C | 334.2 |
| C-C | [CH2]CCSC + [CH2]N(C)C | 340.7 |
| C-C | [CH2]SC + [CH2]CCN(C)C | 343.2 |
| C-C | [CH2]CSC + [CH2]CN(C)C | 370.2 |
| C-H | CSCCC[CH]N(C)C + hydrogen atom ([H]) | 385.2 |
| C-H | CS[CH]CCCN(C)C + hydrogen atom ([H]) | 388.4 |
| C-H | [CH2]SCCCCN(C)C + hydrogen atom ([H]) | 389.7 |
| C-H | [CH2]N(C)CCCCSC + hydrogen atom ([H]) | 392.0 |
| C-H | CSC[CH]CCN(C)C + hydrogen atom ([H]) | 403.1 |
| C-H | CSCC[CH]CN(C)C + hydrogen atom ([H]) | 409.6 |